Tautomers (computed, gas phase, 298.15 K, ±0.4 kcal/mol)

tautomer A: tautomer B, ΔH (A to B) (kcal/mol), ΔG (A to B) (kcal/mol), B at equilibrium (%)
- CC(=O)C1OCOO1: CC(O)=C1OCOO1, 10.1, 10.3, <1
- CC(=O)C1OCOO1: C=C(O)C1OCOO1, 9.1, 9.8, <1
- CC(=O)NC1OCOO1: CC(O)=NC1OCOO1, 11.9, 13.0, <1
- CC(=O)NC1OCOO1: C=C(O)NC1OCOO1, 24.0, 24.9, <1
- CC(=O)OC1OCOO1: C=C(O)OC1OCOO1, 25.1, 25.8, <1